Enthalpies of homolysis (calculated, gas phase, 298.15 K, ±0.03 eV)

Fc1cccc2ccc(Cc3ccccc3)cc12:

| bond | radicals formed | enthalpy of homolysis (eV) |
| --- | --- | --- |
| C-F | [F] + [c]1cccc2ccc(Cc3ccccc3)cc12 | 5.493 |
| C-H | Fc1[c]ccc2ccc(Cc3ccccc3)cc12 + [H] | 5.003 |
| C-H | Fc1cccc2ccc(Cc3ccccc3)[c]c12 + [H] | 4.947 |
| C-H | Fc1cc[c]c2ccc(Cc3ccccc3)cc12 + [H] | 4.939 |
| C-H | Fc1cccc2c[c]c(Cc3ccccc3)cc12 + [H] | 4.907 |
| C-H | Fc1cccc2[c]cc(Cc3ccccc3)cc12 + [H] | 4.906 |
| C-H | Fc1c[c]cc2ccc(Cc3ccccc3)cc12 + [H] | 4.905 |
| C-H | Fc1cccc2ccc(Cc3cc[c]cc3)cc12 + [H] | 4.895 |
| C-H | Fc1cccc2ccc(Cc3[c]cccc3)cc12 + [H] | 4.882 |
| C-H | Fc1cccc2ccc(Cc3c[c]ccc3)cc12 + [H] | 4.878 |
| C-C | Fc1cccc2cc[c]cc12 + [CH2]c1ccccc1 | 3.972 |
| C-C | [CH2]c1ccc2cccc(F)c2c1 + [c]1ccccc1 | 3.904 |
| C-H | Fc1cccc2ccc([CH]c3ccccc3)cc12 + [H] | 3.599 |

CS(=O)(=O)c1ccc2ccc(O)nc2c1:

| bond | radicals formed | enthalpy of homolysis (eV) |
| --- | --- | --- |
| C-H | CS(=O)(=O)c1[c]c2nc(O)ccc2cc1 + [H] | 5.051 |
| C-O | CS(=O)(=O)c1ccc2cc[c]nc2c1 + [OH] | 5.016 |
| C-H | CS(=O)(=O)c1[c]cc2ccc(O)nc2c1 + [H] | 4.987 |
| C-H | CS(=O)(=O)c1ccc2c[c]c(O)nc2c1 + [H] | 4.984 |
| C-H | CS(=O)(=O)c1ccc2[c]cc(O)nc2c1 + [H] | 4.917 |
| C-H | CS(=O)(=O)c1c[c]c2ccc(O)nc2c1 + [H] | 4.911 |
| C-H | [CH2]S(=O)(=O)c1ccc2ccc(O)nc2c1 + [H] | 4.523 |
| O-H | CS(=O)(=O)c1ccc2ccc([O])nc2c1 + [H] | 4.298 |
| C-S | C[S](=O)=O + Oc1ccc2cc[c]cc2n1 | 3.579 |
| C-S | [CH3] + O=[S](=O)c1ccc2ccc(O)nc2c1 | 3.116 |

N#CCCOC(=O)OCCl:

| bond | radicals formed | enthalpy of homolysis (eV) |
| --- | --- | --- |
| C-C | [C]#N + [CH2]COC(=O)OCCl | 5.198 |
| C-O | N#CCC[O] + O=[C]OCCl | 4.440 |
| C-H | N#CC[CH]OC(=O)OCCl + [H] | 4.336 |
| C-H | N#CCCOC(=O)O[CH]Cl + [H] | 4.314 |
| C-O | N#CCCO[C]=O + [O]CCl | 4.308 |
| C-H | N#C[CH]COC(=O)OCCl + [H] | 4.096 |
| C-O | [CH2]CC#N + [O]C(=O)OCCl | 3.936 |
| C-O | N#CCCOC([O])=O + [CH2]Cl | 3.788 |
| C-Cl | [CH2]OC(=O)OCCC#N + [Cl] | 3.580 |
| C-C | [CH2]C#N + [CH2]OC(=O)OCCl | 3.569 |

O=c1cc(OC(F)(F)F)oc2ccccc12:

| bond | radicals formed | enthalpy of homolysis (eV) |
| --- | --- | --- |
| C-F | O=c1cc(O[C](F)F)oc2ccccc12 + [F] | 5.493 |
| C-H | O=c1[c]c(OC(F)(F)F)oc2ccccc12 + [H] | 5.112 |
| C-H | O=c1cc(OC(F)(F)F)oc2ccc[c]c12 + [H] | 5.017 |
| C-H | O=c1cc(OC(F)(F)F)oc2[c]cccc12 + [H] | 5.013 |
| C-H | O=c1cc(OC(F)(F)F)oc2cc[c]cc12 + [H] | 4.935 |
| C-H | O=c1cc(OC(F)(F)F)oc2c[c]ccc12 + [H] | 4.917 |
| C-O | O=c1c[c]oc2ccccc12 + [O]C(F)(F)F | 4.784 |
| C-O | [O]c1cc(=O)c2ccccc2o1 + F[C](F)F | 3.087 |

CC(=O)OCC=CC#N:

| bond | radicals formed | enthalpy of homolysis (eV) |
| --- | --- | --- |
| C-C | [CH]=CCOC(C)=O + [C]#N | 5.744 |
| C-H | CC(=O)OC[C]=CC#N + [H] | 4.872 |
| C-H | CC(=O)OCC=[C]C#N + [H] | 4.664 |
| C-C | [CH2]OC(C)=O + [CH]=CC#N | 4.454 |
| C-O | C[C]=O + N#CC=CC[O] | 4.327 |
| C-H | [CH2]C(=O)OCC=CC#N + [H] | 4.275 |
| C-C | [CH3] + N#CC=CCO[C]=O | 4.151 |
| C-H | CC(=O)O[CH]C=CC#N + [H] | 3.476 |
| C-O | CC([O])=O + [CH2]C=CC#N | 3.056 |

FC(F)OCCC1CCCNCO1:

| bond | radicals formed | enthalpy of homolysis (eV) |
| --- | --- | --- |
| C-F | [F] + F[CH]OCCC1CCCNCO1 | 5.434 |
| C-H | F[C](F)OCCC1CCCNCO1 + [H] | 4.439 |
| C-H | FC(F)OC[CH]C1CCCNCO1 + [H] | 4.389 |
| C-O | F[CH]F + [O]CCC1CCCNCO1 | 4.360 |
| C-H | FC(F)OCCC1[CH]CCNCO1 + [H] | 4.309 |
| C-H | FC(F)O[CH]CC1CCCNCO1 + [H] | 4.251 |
| C-H | FC(F)OCCC1C[CH]CNCO1 + [H] | 4.208 |
| C-H | FC(F)OCC[C]1CCCNCO1 + [H] | 4.155 |
| N-H | FC(F)OCCC1CCC[N]CO1 + [H] | 4.144 |
| C-H | FC(F)OCCC1CCCN[CH]O1 + [H] | 4.121 |
| C-O | [O]C(F)F + [CH2]CC1CCCNCO1 | 4.094 |
| C-C | [CH2]OC(F)F + [CH2]C1CCCNCO1 | 3.968 |
| C-H | FC(F)OCCC1CC[CH]NCO1 + [H] | 3.916 |
| C-C | [CH2]COC(F)F + [CH]1CCCNCO1 | 3.756 |

O=C(O)CC(=Cc1ccco1)C1CC1:

| bond | radicals formed | enthalpy of homolysis (eV) |
| --- | --- | --- |
| C-C | [CH]=C(CC(=O)O)C1CC1 + [c]1ccco1 | 5.515 |
| C-H | O=C(O)CC(=Cc1c[c]co1)C1CC1 + [H] | 5.206 |
| C-H | O=C(O)CC(=Cc1cc[c]o1)C1CC1 + [H] | 5.200 |
| C-H | O=C(O)CC(=Cc1[c]cco1)C1CC1 + [H] | 5.177 |
| C-C | O=C(O)C[C]=Cc1ccco1 + [CH]1CC1 | 4.800 |
| C-O | O=[C]CC(=Cc1ccco1)C1CC1 + [OH] | 4.714 |
| O-H | [O]C(=O)CC(=Cc1ccco1)C1CC1 + [H] | 4.705 |
| C-H | O=C(O)CC(=Cc1ccco1)C1[CH]C1 + [H] | 4.696 |
| C-H | O=C(O)CC(=[C]c1ccco1)C1CC1 + [H] | 4.515 |
| C-C | [CH2]C(=O)O + [C](=Cc1ccco1)C1CC1 | 4.103 |
| C-H | O=C(O)CC(=Cc1ccco1)[C]1CC1 + [H] | 3.868 |
| C-H | O=C(O)[CH]C(=Cc1ccco1)C1CC1 + [H] | 3.516 |
| C-C | O=[C]O + [CH2]C(=Cc1ccco1)C1CC1 | 3.175 |